Isomers, calculated (isolated molecules, 298.15 K):

**C7H15NO3S (±0.5 kcal/mol)**

isomer	enthalpy above the lowest of these (kcal/mol)
COCCN(C)C(=O)C[S@](C)=O	8.9
CC(=O)O[C@H](C[S@](C)=O)N(C)C	0.0

**C4H7BrSi (±0.16 kcal/mol)**

isomer	enthalpy above the lowest of these (kcal/mol)
C=C(Br)/C=C\[SiH3]	3.8
C=C(Br)/C=C/[SiH3]	0.0

**C8H13NO2 (±0.5 kcal/mol)**

isomer	enthalpy above the lowest of these (kcal/mol)
O=[N+]([O-])[C@@H]1C[C@@H]2CCC[C@@H]2C1	41.5
CO/C=N/C(=O)CC1CCC1	15.7
CN(CC=O)C(=O)CC1CC1	14.5
COc1coc(C(C)(C)C)n1	2.9
C=CC[C@H](O)/C=C\NC(C)=O	2.8
C=CCC(=O)N(C)CC(C)=O	0.0

**C9H12N4S (±0.2 kcal/mol)**

isomer	enthalpy above the lowest of these (kcal/mol)
c1nnc2c(n1)[C@H]1NCCC[C@H]1SC2	3.2
c1nnc2c(n1)[C@H]1NCCC[C@@H]1SC2	0.0

**C9H13FO (±0.2 kcal/mol)**

isomer	enthalpy above the lowest of these (kcal/mol)
O=C1[C@H](CF)CC[C@@H]1C1CC1	0.3
O=C1[C@H](CF)CC[C@H]1C1CC1	0.0

**C4H7F3OS (±0.4 kcal/mol)**

isomer	enthalpy above the lowest of these (kcal/mol)
COCSCC(F)(F)F	12.9
C[S@](=O)CCC(F)(F)F	12.2
CCSCOC(F)(F)F	4.0
CS[C@H](O)CC(F)(F)F	0.5
OC[C@H](S)CC(F)(F)F	0.3
FC(F)(F)OCCCS	0.0

**C14H17NSi (±0.3 kcal/mol)**

isomer	enthalpy above the lowest of these (kcal/mol)
C[Si](C)(C)/C=C\C=C/c1ccc(C#N)cc1	4.6
C[Si](C)(C)/C=C/C=C\c1ccc(C#N)cc1	2.4
C[Si](C)(C)/C=C\C=C\c1ccc(C#N)cc1	1.6
C[Si](C)(C)/C=C/C=C/c1ccc(C#N)cc1	0.0

**C5H7ClO3 (±0.19 kcal/mol)**

isomer	enthalpy above the lowest of these (kcal/mol)
O=C1O[C@H](Cl)C[C@@H]1CO	2.2
O=C1O[C@H](Cl)C[C@H]1CO	0.0